# Bond lengths and angles of C#CC[C@](N)(C#N)[S@](C)=O, computed (gas phase, atoms numbered as in the SMILES, hydrogens last)

bond	length (Å)
C1#C2	1.205
C2-C3	1.459
C3-C4	1.533
C4-N5	1.443
C4-C6	1.468
C6#N7	1.157
C4-S8	1.868
S8-C9	1.795
S8=O10	1.477

angle	value (degrees)
C1-C2-C3	177.2
C2-C3-C4	111.3
C3-C4-N5	111.0
C3-C4-C6	111.1
C3-C4-S8	104.0
N5-C4-C6	114.1
N5-C4-S8	107.2
C6-C4-S8	108.8
C4-C6-N7	175.4
C4-S8-C9	97.3
C4-S8-O10	106.9
C9-S8-O10	106.8